Tautomers (calculated, gas phase, 298.15 K, ±2 kJ/mol)

tautomer A,tautomer B,ΔH (A to B) (kJ/mol),ΔG (A to B) (kJ/mol)
CC(=O)Nc1nccc([N+](=O)[O-])n1,CC(=O)N=c1nc([N+](=O)[O-])cc[nH]1,52.6,52.4
CC(=O)Nc1nccc([N+](=O)[O-])n1,CC(O)=Nc1nccc([N+](=O)[O-])n1,34.2,34.8
CC(=O)Nc1nccc([N+](=O)[O-])n1,C=C(O)N=c1nc([N+](=O)[O-])cc[nH]1,144.4,145.7
CC(=O)Nc1nccc([N+](=O)[O-])n1,CC(=O)N=c1nccc([N+](=O)[O-])[nH]1,62.5,62.6
CC(=O)Oc1ccnc(C)n1,C=C1N=C(OC(C)=O)C=CN1,96.0,97.0
CC(=O)Oc1ccnc(C)n1,C=C1N=C(OC(=C)O)C=CN1,173.4,179.1
CC(=O)Oc1ccnc(C)n1,C=C1N=CC=C(OC(=C)O)N1,215.6,217.8
CC(=O)Oc1ccnc(C)n1,C=C(O)Oc1ccnc(C)n1,82.1,86.3
CC(=O)Oc1ccnc(C=O)n1,C=C(O)Oc1ccnc(C=O)n1,79.7,84.0
CC(=O)Oc1ccnc(CCO)n1,CC(=O)OC1=CC=NC(=CCO)N1,105.0,103.1
CC(=O)Oc1ccnc(CCO)n1,C=C(O)Oc1ccnc(CCO)n1,90.1,93.1
CC(=O)Oc1ccnc(CCO)n1,C=C(O)OC1=CC=NC(=CCO)N1,214.3,211.2
CC(=O)Oc1ccnc(CCO)n1,C=C(O)OC1=NC(=CCO)NC=C1,161.2,164.0
CC(=O)Oc1ccnc(P(C)C)n1,C=C(O)Oc1ccnc(P(C)C)n1,82.5,86.9
CC(=O)Oc1ccncn1,C=C(O)Oc1ccncn1,83.7,88.1
CC(=O)Oc1nccc(Br)n1,C=C(O)Oc1nccc(Br)n1,93.3,97.4